**Calculated reaction energies (isolated molecules, 298.15 K, machine-learned potential, ±3 kJ/mol)**

reaction	ΔH (kJ/mol)	ΔG (kJ/mol)
CC(O)=Cc1ccc(C#N)cc1 + 1,3-butadiene (C=CC=C) ⇌ CC1(O)CC=CCC1c1ccc(C#N)cc1	-148	-83
CC(O)=Cc1ccc(C#N)cc1 + chlorine (ClCl) ⇌ CC(O)=Cc1ccc(C#N)cc1Cl + hydrogen chloride (Cl)	-118	-115
CC(O)=Cc1ccc(C#N)cc1 + water (O) ⇌ CC(O)C(O)c1ccc(C#N)cc1	-17	31
CC(O)=Cc1ccc(C#N)cc1 + chlorine (ClCl) ⇌ CC(O)=Cc1ccc(C#N)c(Cl)c1 + hydrogen chloride (Cl)	-114	-112
CC(O)=Cc1ccc(C#N)cc1 + hydrogen chloride (Cl) ⇌ CC(O)C(Cl)c1ccc(C#N)cc1	-32	14
CC(O)=Cc1ccc(C#N)cc1 + hydrogen bromide (Br) ⇌ CC(O)(Br)Cc1ccc(C#N)cc1	-59	-11
CC(O)=Cc1ccc(C#N)cc1 + chlorine (ClCl) ⇌ N#Cc1ccc(C=C(O)CCl)cc1 + hydrogen chloride (Cl)	-112	-109
CC(O)=Cc1ccc(C#N)cc1 + water (O) ⇌ CC(O)(O)Cc1ccc(C#N)cc1	-59	-10
FC(F)(F)n1cccc1 + nitric acid (O[N+](=O)[O-]) ⇌ O=[N+]([O-])c1ccn(C(F)(F)F)c1 + water (O)	-117	-111
FC(F)(F)n1cccc1 + nitric acid (O[N+](=O)[O-]) ⇌ O=[N+]([O-])c1cccn1C(F)(F)F + water (O)	-91	-82
FC(F)(F)n1cccc1 + chlorine (ClCl) ⇌ FC(F)(F)n1ccc(Cl)c1 + hydrogen chloride (Cl)	-110	-108
FC(F)(F)n1cccc1 + chlorine (ClCl) ⇌ FC(F)(F)n1cccc1Cl + hydrogen chloride (Cl)	-100	-97
O=[N+]([O-])OC1CCCC1C1CC1 + hydrogen ([H][H]) ⇌ CCCC1CCCC1O[N+](=O)[O-]	-151	-118
O=[N+]([O-])OC1CCCC1C1CC1 + water (O) ⇌ OC1CCCC1C1CC1 + nitric acid (O[N+](=O)[O-])	28	20
O=[N+]([O-])OC1CCCC1C1CC1 + hydrogen ([H][H]) ⇌ CC(C)C1CCCC1O[N+](=O)[O-]	-158	-123
O=[N+]([O-])OC1CCCC1C1CC1 + chlorine (ClCl) ⇌ O=[N+]([O-])OC1CCCC1(Cl)C1CC1 + hydrogen chloride (Cl)	-132	-126
O=[N+]([O-])OC1CCCC1C1CC1 + chlorine (ClCl) ⇌ O=[N+]([O-])OC1(Cl)CCCC1C1CC1 + hydrogen chloride (Cl)	-119	-116
NCN1CCC(Cl)C1 + chlorine (ClCl) ⇌ NCN1CCC(Cl)C1Cl + hydrogen chloride (Cl)	-152	-151
NCN1CCC(Cl)C1 + chlorine (ClCl) ⇌ NCN1CC(Cl)CC1Cl + hydrogen chloride (Cl)	-152	-149
NCN1CCC(Cl)C1 + water (O) ⇌ NCN1CCC(O)C1 + hydrogen chloride (Cl)	15	21
NCN1CCC(Cl)C1 ⇌ NCN1CC=CC1 + hydrogen chloride (Cl)	63	19
NCN1CCC(Cl)C1 ⇌ NCN1C=CCC1 + hydrogen chloride (Cl)	45	1
COc1ccc(BCB(O)O)cc1 + chlorine (ClCl) ⇌ COc1ccc(BCB(O)O)c(Cl)c1 + hydrogen chloride (Cl)	-119	-115
COc1ccc(BCB(O)O)cc1 + nitric acid (O[N+](=O)[O-]) ⇌ COc1ccc(BCB(O)O)cc1[N+](=O)[O-] + water (O)	-103	-98
COc1ccc(BCB(O)O)cc1 + chlorine (ClCl) ⇌ COc1ccc(BCB(O)O)cc1Cl + hydrogen chloride (Cl)	-115	-112
COc1ccc(BCB(O)O)cc1 + chlorine (ClCl) ⇌ OB(O)CBc1ccc(OCCl)cc1 + hydrogen chloride (Cl)	-123	-121
COc1ccc(BCB(O)O)cc1 + chlorine (ClCl) ⇌ COc1ccc(BC(Cl)B(O)O)cc1 + hydrogen chloride (Cl)	-115	-113
C=CS(=O)(=O)CCCCl + methane (C) ⇌ C=CS(=O)(=O)CCC + chloromethane (CCl)	18	10
C=CS(=O)(=O)CCCCl + hydrogen bromide (Br) ⇌ CC(Br)S(=O)(=O)CCCCl	-75	-29
C=CS(=O)(=O)CCCCl + hydrogen bromide (Br) ⇌ O=S(=O)(CCBr)CCCCl	-75	-33
C=CS(=O)(=O)CCCCl + hydrogen chloride (Cl) ⇌ CC(Cl)S(=O)(=O)CCCCl	-68	-22
C=CS(=O)(=O)CCCCl + water (O) ⇌ O=S(=O)(CCO)CCCCl	-53	-7
C=CS(=O)(=O)CCCCl + methane (C) ⇌ C=CS(=O)(=O)CC + chloroethane (CCCl)	9	-2
C=CS(=O)(=O)CCCCl + 1,3-butadiene (C=CC=C) ⇌ O=S(=O)(CCCCl)C1CC=CCC1	-183	-119
C=CS(=O)(=O)CCCCl + bromine (BrBr) ⇌ O=S(=O)(CCCCl)C(Br)CBr	-104	-56